Calculated geometry and vibrations of F[C@@H]1CCCN[C@H]1OC(F)(F)F, C6H9F4NO (isolated molecules, Å, at the energy minimum)

Harmonic vibrations (cm^-1): 33, 63, 99, 159, 181, 225, 266, 332, 380, 399, 466, 496, 506, 550, 627, 664, 679, 705, 751, 836, 844, 879, 920, 940, 974, 1016, 1062, 1082, 1112, 1151, 1174, 1198, 1224, 1229, 1266, 1309, 1321, 1354, 1366, 1380, 1397, 1403, 1410, 1451, 1481, 1493, 1519, 1527, 2997, 3053, 3060, 3097, 3103, 3105, 3114, 3122, 3585
Zero-point energy: 4.410 eV
Entropy at 298.15 K (vibrations below 60 cm^-1 counted as 60): 427.6 J/(mol K)
Rotational constants (GHz): 1.667, 0.601, 0.547

21
F[C@@H]1CCCN[C@H]1OC(F)(F)F
F -0.058 -1.729 -1.826
C -0.708 -0.924 -0.903
C -0.947 0.443 -1.504
C 0.372 1.178 -1.715
C 1.141 1.247 -0.406
N 1.347 -0.108 0.098
C 0.176 -0.851 0.334
O -0.719 -0.236 1.346
C -0.578 -0.706 2.582
F 0.694 -0.653 3.017
F -0.953 -1.988 2.693
F -1.323 0.010 3.406
H -1.642 -1.418 -0.640
H -1.584 1.004 -0.817
H -1.493 0.323 -2.439
H 0.973 0.650 -2.454
H 0.185 2.185 -2.088
H 0.594 1.869 0.312
H 2.120 1.695 -0.560
H 1.975 -0.140 0.887
H 0.429 -1.852 0.677